Vibrations (calculated, isolated molecules, harmonic):

C1C[C@H]2CC[C@H]3C[C@@H](COc4nnsn4)CCC[C@H]3[C@@H]2C1, C16H25N3OS:

Harmonic vibrations (cm^-1): 10, 20, 24, 49, 50, 97, 127, 133, 150, 187, 212, 225, 243, 269, 300, 313, 333, 356, 389, 407, 429, 460, 487, 525, 535, 546, 566, 590, 607, 626, 656, 669, 758, 759, 769, 818, 821, 835, 838, 875, 883, 893, 911, 925, 936, 947, 966, 978, 993, 1013, 1016, 1036, 1051, 1063, 1067, 1084, 1098, 1104, 1111, 1121, 1135, 1139, 1148, 1161, 1175, 1199, 1216, 1220, 1227, 1242, 1256, 1271, 1273, 1283, 1287, 1300, 1305, 1314, 1324, 1330, 1335, 1341, 1346, 1356, 1360, 1372, 1377, 1379, 1386, 1388, 1396, 1398, 1400, 1410, 1412, 1421, 1483, 1489, 1490, 1491, 1493, 1496, 1499, 1506, 1511, 1521, 1564, 2970, 2988, 2992, 3004, 3005, 3007, 3014, 3017, 3020, 3029, 3030, 3034, 3036, 3047, 3058, 3060, 3062, 3064, 3066, 3076, 3078, 3084, 3093, 3112, 3125
Zero-point energy: 1057 kJ/mol
Entropy at 298.15 K (vibrations below 60 cm^-1 counted as 60): 587.1 J/(mol K)
Rotational constants (GHz): 0.529, 0.127, 0.121

C1C[C@H]2CC[C@@H]3C[C@H](COc4nnsn4)CCC[C@H]3[C@@H]2C1, C16H25N3OS:

Harmonic vibrations (cm^-1): 19, 30, 39, 66, 84, 96, 101, 153, 165, 176, 198, 233, 251, 269, 293, 300, 315, 365, 393, 401, 434, 463, 488, 500, 520, 543, 547, 556, 609, 614, 660, 716, 759, 769, 774, 813, 838, 844, 855, 865, 885, 904, 907, 921, 933, 958, 970, 972, 1014, 1019, 1024, 1041, 1043, 1052, 1066, 1073, 1079, 1092, 1118, 1136, 1144, 1148, 1151, 1155, 1176, 1185, 1216, 1225, 1230, 1242, 1246, 1266, 1272, 1280, 1282, 1294, 1300, 1303, 1319, 1326, 1333, 1336, 1344, 1350, 1362, 1371, 1378, 1381, 1385, 1391, 1399, 1404, 1408, 1410, 1414, 1430, 1485, 1488, 1490, 1493, 1497, 1500, 1502, 1509, 1510, 1520, 1561, 2958, 2965, 2979, 2988, 3001, 3001, 3008, 3013, 3022, 3028, 3031, 3034, 3038, 3041, 3052, 3060, 3063, 3064, 3067, 3069, 3085, 3088, 3093, 3097, 3114
Zero-point energy: 1057 kJ/mol
Entropy at 298.15 K (vibrations below 60 cm^-1 counted as 60): 585.2 J/(mol K)
Rotational constants (GHz): 0.979, 0.092, 0.089

C1C[C@H]2CC[C@H]3CC[C@]23N1, C9H15N:

Harmonic vibrations (cm^-1): 140, 231, 251, 258, 302, 388, 430, 510, 550, 577, 637, 666, 730, 765, 806, 840, 864, 883, 894, 924, 929, 942, 977, 986, 1009, 1054, 1062, 1086, 1117, 1125, 1140, 1160, 1180, 1206, 1214, 1242, 1246, 1256, 1259, 1290, 1298, 1303, 1318, 1326, 1342, 1374, 1431, 1460, 1484, 1490, 1495, 1502, 1504, 1524, 2988, 3035, 3040, 3049, 3054, 3064, 3084, 3089, 3097, 3100, 3106, 3118, 3119, 3152, 3536
Zero-point energy: 602 kJ/mol
Entropy at 298.15 K (vibrations below 60 cm^-1 counted as 60): 361.2 J/(mol K)
Rotational constants (GHz): 2.131, 1.439, 1.144

C1C[C@H]2CC[C@@H]3CC[C@]23N1, C9H15N:

Harmonic vibrations (cm^-1): 70, 177, 215, 261, 305, 386, 404, 440, 552, 602, 625, 637, 723, 802, 815, 832, 856, 872, 921, 943, 950, 958, 996, 1012, 1038, 1040, 1068, 1080, 1080, 1148, 1160, 1175, 1193, 1221, 1231, 1236, 1241, 1246, 1265, 1286, 1305, 1317, 1332, 1336, 1352, 1369, 1381, 1452, 1478, 1486, 1494, 1498, 1513, 1530, 2972, 3038, 3039, 3042, 3048, 3054, 3069, 3083, 3084, 3094, 3097, 3099, 3110, 3128, 3559
Zero-point energy: 601 kJ/mol
Entropy at 298.15 K (vibrations below 60 cm^-1 counted as 60): 371.0 J/(mol K)
Rotational constants (GHz): 2.117, 1.437, 1.082